Conformers (computed, gas phase, atoms numbered as in the SMILES, hydrogens last, from a machine-learned potential, ±0.1 kcal/mol)

NCN1CCC[C@]2(NN)SCN[C@H]12:

conformer	shape	energy above the lowest (kcal/mol)
1	H14-N1-C2-N3 58°; N1-C2-N3-C4 160°; C6-C7-N8-N9 -168°; C7-N8-N9-H25 33°; hydrogen bond N1-H···N12 2.30 Å	0.00
2	H14-N1-C2-N3 -169°; N1-C2-N3-C4 71°; C6-C7-N8-N9 -174°; C7-N8-N9-H25 -164°	0.58
3	H14-N1-C2-N3 -169°; N1-C2-N3-C4 71°; C6-C7-N8-N9 -63°; C7-N8-N9-H25 162°	1.06
4	H14-N1-C2-N3 169°; N1-C2-N3-C4 162°; C6-C7-N8-N9 -69°; C7-N8-N9-H25 80°; C2 on N3 axial; N8 on C7 axial; S10 on C7 equatorial; N12 on C13 axial	2.46
5	H14-N1-C2-N3 -169°; N1-C2-N3-C4 58°; C6-C7-N8-N9 176°; C7-N8-N9-H25 62°; C2 on N3 equatorial; N8 on C7 axial; S10 on C7 equatorial; N12 on C13 axial	2.60

NCN1CCCC[C@H](C(=O)OCOC(F)(F)F)[C@H]1O:

conformer	shape	energy above the lowest (kcal/mol)
1	H20-N1-C2-N3 85°; N1-C2-N3-C4 -71°; C7-C8-C9-O10 -95°; C8-C9-O11-C12 -173°; C9-O11-C12-O13 81°; hydrogen bond O19-H···N1 2.10 Å	0.00
2	H20-N1-C2-N3 73°; N1-C2-N3-C4 -76°; C7-C8-C9-O10 104°; C8-C9-O11-C12 180°; C9-O11-C12-O13 -180°; hydrogen bond O19-H···N1 2.01 Å	0.16
3	H20-N1-C2-N3 -70°; N1-C2-N3-C4 70°; C7-C8-C9-O10 -96°; C8-C9-O11-C12 -175°; C9-O11-C12-O13 108°	0.82
4	H20-N1-C2-N3 83°; N1-C2-N3-C4 -72°; C7-C8-C9-O10 104°; C8-C9-O11-C12 176°; C9-O11-C12-O13 -178°; hydrogen bond O19-H···N1 2.09 Å	2.89
5	H20-N1-C2-N3 50°; N1-C2-N3-C4 73°; C7-C8-C9-O10 -76°; C8-C9-O11-C12 -179°; C9-O11-C12-O13 176°	3.46

NCN1CN[C@H]2CC[C@]2(Cl)C1:

conformer	shape	energy above the lowest (kcal/mol)
1	H12-N1-C2-N3 -60°; N1-C2-N3-C4 68°; C2 on N3 equatorial; C7 on C6 equatorial; C8 on C9 equatorial; Cl10 on C9 axial	0.00
2	H12-N1-C2-N3 46°; N1-C2-N3-C4 -163°; C2 on N3 equatorial; C7 on C6 equatorial; C8 on C9 equatorial; Cl10 on C9 axial	0.11
3	H12-N1-C2-N3 -47°; N1-C2-N3-C4 -71°; C2 on N3 equatorial; C7 on C6 equatorial; C8 on C9 equatorial; Cl10 on C9 axial	0.14
4	H12-N1-C2-N3 -68°; N1-C2-N3-C4 -68°; C2 on N3 equatorial; C7 on C6 equatorial; C8 on C9 equatorial; Cl10 on C9 axial	0.28
5	H12-N1-C2-N3 -151°; N1-C2-N3-C4 66°; C2 on N3 equatorial; C7 on C6 equatorial; C8 on C9 equatorial; Cl10 on C9 axial	0.59

NCN1CN[C@H]2CC[C@@]2(Cl)C1:

conformer	shape	energy above the lowest (kcal/mol)
1	H12-N1-C2-N3 49°; N1-C2-N3-C4 -168°	0.00
2	H12-N1-C2-N3 -71°; N1-C2-N3-C4 -69°	0.13
3	H12-N1-C2-N3 44°; N1-C2-N3-C4 -174°; C2 on N3 axial; C7 on C6 axial; C8 on C9 axial; Cl10 on C9 axial	0.57
4	H12-N1-C2-N3 76°; N1-C2-N3-C4 -71°; C2 on N3 axial; C7 on C6 axial; C8 on C9 axial; Cl10 on C9 axial	0.73
5	H12-N1-C2-N3 -154°; N1-C2-N3-C4 60°; C2 on N3 equatorial; C7 on C6 axial; C8 on C9 axial; Cl10 on C9 equatorial	0.79

NCN1CN[C@H]2CNCC[C@@H]2C1:

conformer	shape	energy above the lowest (kcal/mol)
1	H13-N1-C2-N3 -47°; N1-C2-N3-C4 -71°; C2 on N3 equatorial; C7 on C6 equatorial; C10 on C11 equatorial; N5 on C6 equatorial; C12 on C11 equatorial	0.00
2	H13-N1-C2-N3 -70°; N1-C2-N3-C4 -167°; C2 on N3 equatorial; C7 on C6 equatorial; C10 on C11 equatorial; N5 on C6 equatorial; C12 on C11 equatorial	0.06
3	H13-N1-C2-N3 173°; N1-C2-N3-C4 -67°; C2 on N3 equatorial; C7 on C6 equatorial; C10 on C11 equatorial; N5 on C6 equatorial; C12 on C11 equatorial	0.29
4	H13-N1-C2-N3 49°; N1-C2-N3-C4 72°	3.62
5	H13-N1-C2-N3 -172°; N1-C2-N3-C4 68°	3.66

NCNC#Cc1nnnn1CN:

conformer	shape	energy above the lowest (kcal/mol)
1	H13-N1-C2-N3 60°; N1-C2-N3-C4 -60°; N9-N10-C11-N12 88°; N10-C11-N12-H20 -59°	0.00
2	H13-N1-C2-N3 67°; N1-C2-N3-C4 -62°; N9-N10-C11-N12 -89°; N10-C11-N12-H20 60°	0.34
3	H13-N1-C2-N3 -165°; N1-C2-N3-C4 -75°; N9-N10-C11-N12 -90°; N10-C11-N12-H20 60°	0.82
4	H13-N1-C2-N3 -54°; N1-C2-N3-C4 -64°; N9-N10-C11-N12 -99°; N10-C11-N12-H20 61°	0.89
5	H13-N1-C2-N3 59°; N1-C2-N3-C4 -53°; N9-N10-C11-N12 -106°; N10-C11-N12-H20 -172°	1.24